## Bonds broken and formed, calculated (isolated molecules, 298.15 K, bond dissociation enthalpies in kcal/mol, ±0.6 kcal/mol)

C=C(C=Cc1ccc(Cl)cc1)CCO + [H][H] (hydrogen) → O (water) + C=C(C=Cc1ccc(Cl)cc1)CC; broken O-C in C=C(C=Cc1ccc(Cl)cc1)CCO 95.0, H-H in [H][H] (hydrogen) 104.1; formed O-H in O (water) 118.6, C-H in C=C(C=Cc1ccc(Cl)cc1)CC 101.3; ΔH 199.1 - 219.9 = -20.8 kcal/mol

C=C(C=Cc1ccc(F)cc1)CC(=O)O + Cl (hydrogen chloride) → C=C(C=Cc1ccc(F)cc1Cl)CC(=O)O + [H][H] (hydrogen); broken C-H in C=C(C=Cc1ccc(F)cc1)CC(=O)O 112.3, Cl-H in Cl (hydrogen chloride) 103.0; formed C-Cl in C=C(C=Cc1ccc(F)cc1Cl)CC(=O)O 94.8, H-H in [H][H] (hydrogen) 104.1; ΔH 215.3 - 198.9 = 16.4 kcal/mol